# Bonds broken and formed (computed, gas phase, 298.15 K, bond dissociation enthalpies in kJ/mol, ±2 kJ/mol)

CC(C)c1cscc1N + hydrogen fluoride (F) → fluoromethane (CF) + CCc1cscc1N; broken C-C in CC(C)c1cscc1N 318, F-H in hydrogen fluoride (F) 570; formed C-F in fluoromethane (CF) 461, C-H in CCc1cscc1N 363; ΔH 888 - 824 = 64 kJ/mol

CC(C)c1cscc1N(C)C + chlorine (ClCl) → CC(C)c1csc(Cl)c1N(C)C + hydrogen chloride (Cl); broken C-H in CC(C)c1cscc1N(C)C 492, Cl-Cl in chlorine (ClCl) 242; formed C-Cl in CC(C)c1csc(Cl)c1N(C)C 405, H-Cl in hydrogen chloride (Cl) 431; ΔH 734 - 836 = -102 kJ/mol

CCc1ccsc1 + chloromethane (CCl) → methane (C) + CCc1ccsc1Cl; broken H-C in CCc1ccsc1 493, C-Cl in chloromethane (CCl) 350; formed H-C in methane (C) 438, C-Cl in CCc1ccsc1Cl 414; ΔH 843 - 852 = -9 kJ/mol